**Calculated isomers of C15H16F3NO4S (isolated molecules, 298.15 K, from a machine-learned potential, ±0.015 eV)**

isomer	ΔH relative to the lowest isomer listed (eV)
O=C(Oc1ccc(OC(F)(F)F)c(NO)c1)[C@H]1C[C@H]2SCCC[C@H]21	0.022
O=C(Oc1ccc(OC(F)(F)F)c(NO)c1)[C@H]1C[C@@H]2SCCC[C@@H]21	0.000
O=C(Oc1ccc(OC(F)(F)F)c(NO)c1)[C@H]1C[C@H]2SCCC[C@@H]21	0.194
O=C(Oc1ccc(OC(F)(F)F)c(NO)c1)[C@H]1C[C@@H]2SCCC[C@H]21	0.201